Calculated geometry (gas phase, Å, at the energy minimum)

**C#CCNC(=O)[C@@H](N)OC(C)=O, C7H10N2O3**

22
C7H10N2O3
H -1.95 -0.50 -3.03
C -0.98 -0.44 -1.27
N -0.49 -0.54 1.11
H -0.63 0.91 2.62
H 3.10 1.41 -1.75
H -0.43 -1.38 -1.33
O -2.37 0.52 0.44
H -1.70 -0.46 2.80
C 2.08 1.49 -2.11
C -0.69 -0.17 2.50
O -0.06 0.62 -1.72
O 1.68 -0.50 -0.83
C 0.30 -0.83 3.34
C 1.13 -1.37 4.03
H 1.86 -1.85 4.63
H 0.40 -0.90 0.80
C -1.36 -0.11 0.18
N -2.15 -0.47 -2.05
H 2.07 1.36 -3.19
C 1.25 0.42 -1.48
H -2.76 0.30 -1.81
H 1.67 2.47 -1.88

Rotational constants (GHz): 1.199, 0.626, 0.455

**CP(C)CSCC(N)=O, C5H12NOPS**

21
C5H12NOPS
H -1.01 1.28 -2.37
H -0.54 2.99 -2.55
C -0.19 2.00 -2.26
C -1.09 2.21 0.39
O 1.55 -3.13 1.91
C 0.64 -2.49 1.44
H 1.15 0.23 0.82
H 0.61 1.72 -2.95
P 0.48 2.09 -0.55
S -0.34 -0.90 -0.69
H -1.53 3.20 0.21
N -0.31 -1.87 2.18
H -0.14 -3.22 -0.40
H -1.82 1.45 0.11
H 1.83 0.11 -0.81
H -0.26 -1.94 3.18
C 0.47 -2.38 -0.07
H -1.01 -1.30 1.74
H 1.46 -2.49 -0.52
C 0.92 0.32 -0.25
H -0.88 2.13 1.45

Rotational constants (GHz): 2.344, 0.567, 0.531